## Calculated tautomeric equilibria (isolated molecules, 298.15 K, ±0.018 eV)

tautomer A,tautomer B,ΔH (A to B) (eV),ΔG (A to B) (eV)
C=C(O)NCOC(=C)O,CC(=O)NCOC(C)=O,-2.260,-2.302
C=C(O)NCOC(C)=O,CC(=O)NCOC(C)=O,-1.045,-1.080
CC(=O)OCN=C(C)O,CC(=O)NCOC(C)=O,-0.561,-0.617
C=C(O)OCN=C(C)O,CC(=O)NCOC(C)=O,-1.763,-1.831
NC(O)=CNC[N+](=O)[O-],NC(=O)CNC[N+](=O)[O-],-1.003,-1.000
NC(O)=CNC=[N+]([O-])O,NC(=O)CNC[N+](=O)[O-],-1.517,-1.481
N=C(O)CNC[N+](=O)[O-],NC(=O)CNC[N+](=O)[O-],-0.499,-0.514
NC(=O)CNC=[N+]([O-])O,NC(=O)CNC[N+](=O)[O-],-0.426,-0.441
CCOC(O)C=S,CCOC(=O)CS,-1.199,-1.209
CCOC(O)=CS,CCOC(=O)CS,-0.911,-0.921
O=CC(O)=CC(F)(F)F,O=C=C(O)CC(F)(F)F,0.653,0.617
O=CC(=O)CC(F)(F)F,O=C=C(O)CC(F)(F)F,0.788,0.776